# Reaction enthalpies from bond strengths, computed (gas phase, 298.15 K, bond dissociation enthalpies in kcal/mol, from a machine-learned potential, ±0.4 kcal/mol)

CC(O)(O)CF + ammonia, N → CC(O)(O)CN + hydrogen fluoride, F
Broken: C-F in CC(O)(O)CF 113.3, N-H in ammonia, N 107.2
Formed: C-N in CC(O)(O)CN 90.9, F-H in hydrogen fluoride, F 136.3
ΔH = 220.5 - 227.2 = -6.7 kcal/mol

CC(O)(O)O + hydrogen sulfide, S → methanethiol, CS + OC(O)O
Broken: C-C in CC(O)(O)O 90.9, S-H in hydrogen sulfide, S 90.9
Formed: C-S in methanethiol, CS 74.4, C-H in OC(O)O 97.0
ΔH = 181.8 - 171.4 = 10.4 kcal/mol